Reaction enthalpies from bond strengths, calculated (gas phase, 298.15 K, bond dissociation enthalpies in kcal/mol, from a machine-learned potential, ±0.6 kcal/mol)

O=C1CCC(OC(F)(F)F)N1 + chloromethane, CCl → methane, C + O=C1CC(Cl)C(OC(F)(F)F)N1
Broken: H-C in O=C1CCC(OC(F)(F)F)N1 99.8, C-Cl in chloromethane, CCl 83.6
Formed: H-C in methane, C 104.7, C-Cl in O=C1CC(Cl)C(OC(F)(F)F)N1 82.2
ΔH = 183.4 - 186.9 = -3.5 kcal/mol

O=C1CCC(c2ccc(Cl)cc2)N1 + bromine, BrBr → Clc1ccc(Br)cc1 + O=C1CCC(Br)N1
Broken: C-C in O=C1CCC(c2ccc(Cl)cc2)N1 97.7, Br-Br in bromine, BrBr 46.0
Formed: C-Br in Clc1ccc(Br)cc1 82.1, C-Br in O=C1CCC(Br)N1 67.1
ΔH = 143.7 - 149.2 = -5.5 kcal/mol